**Tautomeric equilibria, computed (isolated molecules, 298.15 K, machine-learned potential, ±3 kJ/mol)**

tautomer A: tautomer B; ΔH (A to B) (kJ/mol); ΔG (A to B) (kJ/mol); B at equilibrium (%)
NCC1C(=O)NC(=O)C1c1ccco1: NCC1C(=O)N=C(O)C1c1ccco1; 66; 67; <1
NCC1C(=O)NC(=O)C1c1ccco1: NCC1C(O)=NC(=O)C1c1ccco1; 65; 68; <1
NCC1C(=O)NC(=O)C1c1ccco1: NCC1=C(O)NC(=O)C1c1ccco1; 85; 85; <1
NCC1C(=O)NC(=O)C1c1ccco1: NCC1C(=O)NC(O)=C1c1ccco1; 67; 66; <1